Computed reaction energies (isolated molecules, 298.15 K, from a machine-learned potential, ±0.7 kcal/mol)

reaction	type	reaction enthalpy (kcal/mol)
CCN1CC(Cc2ccccc2)CC1=O + O[N+](=O)[O-] = CCN1CC(Cc2ccccc2[N+](=O)[O-])CC1=O + O	nitration of the aromatic ring with nitric acid	-28.0
CCN1CC(Cc2ccccc2)CC1=O + ClCl = CCN1CC(Cc2ccc(Cl)cc2)CC1=O + Cl	chlorination of the aromatic ring	-29.1
CCN1CC(Cc2ccccc2)CC1=O + ClCl = O=C1CC(Cc2ccccc2)CN1CCCl + Cl	chlorination of a saturated carbon	-28.5
CCN1CC(Cc2ccccc2)CC1=O + ClCl = CCN1CC(C(Cl)c2ccccc2)CC1=O + Cl	chlorination of a saturated carbon	-29.8
CCN1CC(Cl)CC1=O = CCN1CC=CC1=O + Cl	loss of hydrogen chloride	11.7
CCN1CC(Cl)CC1=O = CCN1C=CCC1=O + Cl	loss of hydrogen chloride	12.0
CCN1CC(Cl)CC1=O + O = CCN1CC(O)CC1=O + Cl	exchange of chlorine for hydroxyl	4.0
CCN1CC(Cl)CC1=O + ClCl = CCN1CC(Cl)C(Cl)C1=O + Cl	chlorination of a saturated carbon	-26.7
CCN1CC(N(C)C)CC1=O + C = CC + CN1CC(N(C)C)CC1=O	exchange of groups with methane	4.3
CCN1CC(N(C)C)CC1=O + ClCl = CC(Cl)N1CC(N(C)C)CC1=O + Cl	chlorination of a saturated carbon	-32.3
CCN1CC(N(C)C)CC1=O + ClCl = CCN1CC(Cl)(N(C)C)CC1=O + Cl	chlorination of a saturated carbon	-35.6
CCN1CC(NC(C)=O)CC1=O + O = CC(=O)O + CCN1CC(N)CC1=O	hydrolysis of the C(=O)-N bond	5.8
CCN1CC(NC(C)=O)CC1=O + ClCl = CC(=O)NC1CC(=O)N(C(C)Cl)C1 + Cl	chlorination of a saturated carbon	-31.5
CCN1CC(NC(C)=O)CC1=O + ClCl = CCN1CC(NC(=O)CCl)CC1=O + Cl	chlorination of a saturated carbon	-26.7
CCN1CC(NC(C)=O)CC1=O + C = CC + CCN1CC(NC=O)CC1=O	exchange of groups with methane	9.1
CCN1CC(O)CC1=O + C = CC + CN1CC(O)CC1=O	exchange of groups with methane	4.3
CCN1CC(O)CC1=O = CCN1CC(=O)CC1=O + [H][H]	loss of hydrogen from the alcohol	15.2
CCN1CC(O)CC1=O + ClCl = CCN1CC(O)(Cl)CC1=O + Cl	chlorination of a saturated carbon	-33.0
CCN1CC(O)CC1=O + ClCl = CCN1C(=O)CC(O)C1Cl + Cl	chlorination of a saturated carbon	-34.0
CCN1CC(OC)CC1=O + ClCl = CCN1CC(Cl)(OC)CC1=O + Cl	chlorination of a saturated carbon	-33.5
CCN1CC(OC)CC1=O + C = CC + COC1CC(=O)N(C)C1	exchange of groups with methane	4.3
CCN1CC(OC)CC1=O + ClCl = CCN1CC(OC)C(Cl)C1=O + Cl	chlorination of a saturated carbon	-27.0
CCN1CC(c2ccccc2)CC1=O + ClCl = CCN1C(=O)CC(c2ccccc2)C1Cl + Cl	chlorination of a saturated carbon	-34.3
CCN1CC(c2ccccc2)CC1=O + ClCl = CCN1CC(c2ccc(Cl)cc2)CC1=O + Cl	chlorination of the aromatic ring	-29.2
CCN1CC(c2ccccc2)CC1=O + ClCl = CCN1CC(c2ccccc2Cl)CC1=O + Cl	chlorination of the aromatic ring	-29.9
CCN1CC(c2ccccc2)CC1=O + O[N+](=O)[O-] = CCN1CC(c2ccc([N+](=O)[O-])cc2)CC1=O + O	nitration of the aromatic ring with nitric acid	-30.3
CCN1CCCC1=O + C = CC + CN1CCCC1=O	exchange of groups with methane	4.2
CCN1CCCC1=O + ClCl = CCN1CC(Cl)CC1=O + Cl	chlorination of a saturated carbon	-29.4
CCN1CCCC1=O + ClCl = CC(Cl)N1CCCC1=O + Cl	chlorination of a saturated carbon	-32.6
CN(C)C1CC(=O)N(C#N)C1 + ClCl = CN(C)C1(Cl)CC(=O)N(C#N)C1 + Cl	chlorination of a saturated carbon	-34.3
CN(C)C1CC(=O)N(C#N)C1 + O = CN(C)C1CC(=O)N(C(N)=O)C1	addition of water to the C≡N bond	-38.0
CN(C)C1CC(=O)N(C#N)C1 + ClCl = CN(CCl)C1CC(=O)N(C#N)C1 + Cl	chlorination of a saturated carbon	-33.0
CN(C)C1CC(=O)N(C=O)C1 + ClCl = CN(C)C1CC(=O)N(C=O)C1Cl + Cl	chlorination of a saturated carbon	-29.2
CN(C)C1CC(=O)N(C=O)C1 + OO = CN(C)C1CC(=O)N(C(=O)O)C1 + O	oxidation of the C(=O)-H group with hydrogen peroxide	-85.3
CN(C)C1CC(=O)N(C=O)C1 + ClCl = CN(C)C1(Cl)CC(=O)N(C=O)C1 + Cl	chlorination of a saturated carbon	-35.1
CN(C)C1CC(=O)N(Cc2ccccc2)C1 + O[N+](=O)[O-] = CN(C)C1CC(=O)N(Cc2ccc([N+](=O)[O-])cc2)C1 + O	nitration of the aromatic ring with nitric acid	-30.6
CN(C)C1CC(=O)N(Cc2ccccc2)C1 + ClCl = CN(C)C1CC(=O)N(Cc2ccc(Cl)cc2)C1 + Cl	chlorination of the aromatic ring	-29.4
CN(C)C1CC(=O)N(Cc2ccccc2)C1 + C = CN1CC(N(C)C)CC1=O + Cc1ccccc1	exchange of groups with methane	4.8
CN(C)C1CC(=O)N(Cc2ccccc2)C1 + ClCl = CN(C)C1CC(=O)N(Cc2cccc(Cl)c2)C1 + Cl	chlorination of the aromatic ring	-29.5
CN(C)C1CC(=O)N(F)C1 + ClCl = CN(C)C1CN(F)C(=O)C1Cl + Cl	chlorination of a saturated carbon	-25.1
CN(C)C1CC(=O)N(F)C1 + ClCl = CN(CCl)C1CC(=O)N(F)C1 + Cl	chlorination of a saturated carbon	-33.3